Distorted molecules: calculated positions (Å), displacements from the relaxed shape (Å), forces (eV/Å, ±0.009) and work on the way back, half of force times distance (eV); atoms in the order of the SMILES, hydrogens last

C/N=C(\COC)S(C)(=O)=O

21
positions, displacements, forces, work
C -0.584 1.404 1.852 0.000 0.000 0.000 -0.055 -0.033 0.016 0.000
N -0.876 0.243 1.022 0.000 0.000 0.000 -0.012 0.174 0.107 0.000
C 0.059 -0.305 0.373 0.000 0.000 0.000 -0.224 0.033 -0.242 0.000
C 1.528 0.077 0.291 0.000 0.000 0.000 -0.051 0.054 0.042 0.000
O 1.704 1.423 -0.072 0.000 0.000 0.000 0.049 0.009 -0.008 0.000
C 1.359 1.660 -1.428 0.000 0.000 0.000 -0.033 0.023 0.013 0.000
S -0.368 -1.726 -0.625 0.000 0.000 0.000 -10.254 14.604 -6.569 0.000
C -2.069 -2.026 -0.287 0.000 0.000 0.000 -0.061 0.325 -0.132 0.000
O -0.227 -1.327 -1.997 0.000 0.000 0.000 -0.155 0.174 0.019 0.000
O 0.317 -2.693 -0.190 -0.093 0.133 -0.059 10.800 -15.293 6.716 1.717
H 0.465 1.505 2.122 0.000 0.000 0.000 0.026 0.012 0.015 0.000
H -0.883 2.297 1.304 0.000 0.000 0.000 0.008 -0.006 0.010 0.000
H -1.199 1.338 2.746 0.000 0.000 0.000 0.019 0.013 -0.008 0.000
H 1.980 -0.051 1.274 0.000 0.000 0.000 0.024 0.009 0.019 0.000
H 2.038 -0.592 -0.408 0.000 0.000 0.000 0.022 0.005 -0.017 0.000
H 0.303 1.452 -1.614 0.000 0.000 0.000 0.009 -0.005 -0.003 0.000
H 1.957 1.038 -2.096 0.000 0.000 0.000 0.010 -0.018 -0.015 0.000
H 1.563 2.709 -1.621 0.000 0.000 0.000 0.002 -0.007 0.004 0.000
H -2.315 -2.895 -0.893 0.000 0.000 0.000 -0.015 -0.006 -0.017 0.000
H -2.191 -2.238 0.769 0.000 0.000 0.000 -0.021 0.001 0.024 0.000
H -2.653 -1.162 -0.584 0.000 0.000 0.000 -0.085 -0.067 0.029 0.000

Sum of the work: 1.717 eV. Energy above the relaxed shape: 1.420 eV

O=[N+]([O-])/C=C\[C@H]1C[C@H]1[N+](=O)[O-]

17
positions, displacements, forces, work
O -4.037 -0.507 1.764 -0.307 -0.129 0.156 5.350 2.139 -2.650 1.166
N -2.710 0.055 1.090 0.000 0.000 0.000 -3.331 -0.634 1.322 0.000
O -2.617 1.145 0.539 0.000 0.000 0.000 -0.811 -1.565 0.993 0.000
C -1.556 -0.823 1.161 0.000 0.000 0.000 -1.306 -0.132 0.458 0.000
C -0.342 -0.565 0.671 0.000 0.000 0.000 0.135 0.190 -0.131 0.000
C 0.142 0.629 -0.030 0.000 0.000 0.000 -0.035 -0.061 0.029 0.000
C 1.589 1.030 0.127 0.000 0.000 0.000 0.012 -0.005 -0.016 0.000
C 1.129 0.503 -1.182 0.000 0.000 0.000 0.031 0.023 -0.013 0.000
N 1.579 -0.828 -1.603 0.000 0.000 0.000 -0.032 -0.021 -0.079 0.000
O 1.464 -1.083 -2.791 0.000 0.000 0.000 0.005 0.028 0.047 0.000
O 2.024 -1.593 -0.758 0.000 0.000 0.000 0.012 -0.009 0.036 0.000
H -1.801 -1.737 1.675 0.000 0.000 0.000 -0.025 0.023 -0.003 0.000
H 0.382 -1.354 0.825 0.000 0.000 0.000 -0.025 -0.013 0.012 0.000
H -0.572 1.420 -0.177 0.000 0.000 0.000 0.030 0.022 -0.014 0.000
H 2.213 0.362 0.701 0.000 0.000 0.000 -0.012 0.010 0.001 0.000
H 1.820 2.081 0.185 0.000 0.000 0.000 0.002 0.009 0.001 0.000
H 0.986 1.136 -2.040 0.000 0.000 0.000 0.001 -0.003 0.007 0.000

Sum of the work: 1.166 eV. Energy above the relaxed shape: 1.844 eV